Conformers (calculated, isolated molecules, atoms numbered as in the SMILES, hydrogens last, ±0.1 kcal/mol)

CS[C@H]1O[C@@H]1NC(C)=O

conformer: shape | ΔE (kcal/mol)
1: C1-S2-C3-O4 77°; O4-C5-N6-C7 119°; C5-N6-C7-C8 -176° | 0.00
2: C1-S2-C3-O4 78°; O4-C5-N6-C7 121°; C5-N6-C7-C8 -173° | 0.02
3: C1-S2-C3-O4 78°; O4-C5-N6-C7 91°; C5-N6-C7-C8 12° | 0.75
4: C1-S2-C3-O4 -166°; O4-C5-N6-C7 -136°; C5-N6-C7-C8 179° | 1.93
5: C1-S2-C3-O4 -149°; O4-C5-N6-C7 -169°; C5-N6-C7-C8 -177° | 1.96

C#C[C@H]1CC[C@]2(/N=N/c3cncnn3)CC[C@H](S(N)(=O)=O)S[C@@H]12

1: C5-C6-N7-N8 -117°; N7-N8-C9-C10 26°; C16-C17-S18-N19 175°; C17-S18-N19-H37 59°; C5 on C6 equatorial; N7 on C6 axial; S18 on C17 axial; C3 on C23 equatorial | 0.00
2: C5-C6-N7-N8 -2°; N7-N8-C9-C10 -30°; C16-C17-S18-N19 170°; C17-S18-N19-H37 100°; C5 on C6 equatorial; N7 on C6 axial; S18 on C17 axial; C3 on C23 equatorial | 0.09
3: C5-C6-N7-N8 -118°; N7-N8-C9-C10 24°; C16-C17-S18-N19 170°; C17-S18-N19-H37 98°; C5 on C6 equatorial; N7 on C6 axial; S18 on C17 axial; C3 on C23 equatorial | 0.19
4: C5-C6-N7-N8 -2°; N7-N8-C9-C10 -31°; C16-C17-S18-N19 55°; C17-S18-N19-H37 117°; C5 on C6 equatorial; N7 on C6 axial; S18 on C17 axial; C3 on C23 equatorial | 1.99
5: C5-C6-N7-N8 -62°; N7-N8-C9-C10 -23°; C16-C17-S18-N19 56°; C17-S18-N19-H37 117°; C5 on C6 equatorial; N7 on C6 axial; S18 on C17 axial; C3 on C23 equatorial | 3.22

C#C[C@H]1CC[C@@]2(/N=N/c3cncnn3)CC[C@H](S(N)(=O)=O)S[C@@H]12

1: C5-C6-N7-N8 55°; N7-N8-C9-C10 -136°; C16-C17-S18-N19 171°; C17-S18-N19-H37 98°; C5 on C6 axial; N7 on C6 equatorial; S18 on C17 axial; C3 on C23 equatorial | 0.00
2: C5-C6-N7-N8 -134°; N7-N8-C9-C10 136°; C16-C17-S18-N19 170°; C17-S18-N19-H37 97°; C5 on C6 axial; N7 on C6 equatorial; S18 on C17 axial; C3 on C23 equatorial | 0.40
3: C5-C6-N7-N8 -31°; N7-N8-C9-C10 -24°; C16-C17-S18-N19 177°; C17-S18-N19-H37 -134° | 0.68
4: C5-C6-N7-N8 -97°; N7-N8-C9-C10 34°; C16-C17-S18-N19 -175°; C17-S18-N19-H37 68°; C5 on C6 equatorial; N7 on C6 axial; S18 on C17 equatorial; C3 on C23 axial | 2.46
5: C5-C6-N7-N8 -64°; N7-N8-C9-C10 -17°; C16-C17-S18-N19 -57°; C17-S18-N19-H37 -105°; C5 on C6 equatorial; N7 on C6 axial; S18 on C17 equatorial; C3 on C23 axial | 2.66

O=CC[C@H](C[C@H]1CO1)C(F)F

1: O1-C2-C3-C4 12°; C2-C3-C4-C5 59°; C3-C4-C5-C6 57°; C4-C5-C6-C7 -146°; C3-C4-C9-F10 -53° | 0.00
2: O1-C2-C3-C4 1°; C2-C3-C4-C5 -167°; C3-C4-C5-C6 69°; C4-C5-C6-C7 -149°; C3-C4-C9-F10 -177° | 0.16
3: O1-C2-C3-C4 -14°; C2-C3-C4-C5 -85°; C3-C4-C5-C6 54°; C4-C5-C6-C7 -147°; C3-C4-C9-F10 -61° | 0.66
4: O1-C2-C3-C4 112°; C2-C3-C4-C5 -59°; C3-C4-C5-C6 -49°; C4-C5-C6-C7 -134°; C3-C4-C9-F10 -59° | 1.85
5: O1-C2-C3-C4 5°; C2-C3-C4-C5 60°; C3-C4-C5-C6 148°; C4-C5-C6-C7 -140°; C3-C4-C9-F10 -54° | 1.98

O=CC[C@H](C[C@@H]1CO1)C(F)F

1: O1-C2-C3-C4 -4°; C2-C3-C4-C5 -73°; C3-C4-C5-C6 166°; C4-C5-C6-C7 146°; C3-C4-C9-F10 56° | 0.00
2: O1-C2-C3-C4 -14°; C2-C3-C4-C5 -64°; C3-C4-C5-C6 -47°; C4-C5-C6-C7 144°; C3-C4-C9-F10 60° | 0.55
3: O1-C2-C3-C4 1°; C2-C3-C4-C5 -165°; C3-C4-C5-C6 -53°; C4-C5-C6-C7 146°; C3-C4-C9-F10 177° | 0.93
4: O1-C2-C3-C4 6°; C2-C3-C4-C5 60°; C3-C4-C5-C6 51°; C4-C5-C6-C7 130°; C3-C4-C9-F10 -53° | 1.40
5: O1-C2-C3-C4 1°; C2-C3-C4-C5 -172°; C3-C4-C5-C6 60°; C4-C5-C6-C7 131°; C3-C4-C9-F10 179° | 1.56

N#Cc1ccc(/C=N\Cc2ccncc2)cc1

1: C5-C6-C7-N8 -137°; C7-N8-C9-C10 -104°; N8-C9-C10-C11 -10° | 0.00
2: C5-C6-C7-N8 -43°; C7-N8-C9-C10 104°; N8-C9-C10-C11 174° | 0.06
3: C5-C6-C7-N8 -135°; C7-N8-C9-C10 -106°; N8-C9-C10-C11 151° | 0.09
4: C5-C6-C7-N8 -44°; C7-N8-C9-C10 -143°; N8-C9-C10-C11 150° | 0.64